# Calculated bond strengths (gas phase, 298.15 K, ±1.9 kJ/mol)

## NC=CP

bond	radicals formed	bond dissociation enthalpy (kJ/mol)
P-H	NC=C[PH] + hydrogen atom, [H]	309.5
C-P	[CH]=CN + [PH2]	358.1
N-H	[NH]C=CP + hydrogen atom, [H]	365.3
C-N	amino radical, [NH2] + [CH]=CP	431.2
C-H	NC=[C]P + hydrogen atom, [H]	443.4
C-H	N[C]=CP + hydrogen atom, [H]	447.3

## COc1nc(S(C)(=O)=O)cs1

bond	radicals formed	bond dissociation enthalpy (kJ/mol)
C-O	methyl radical, [CH3] + CS(=O)(=O)c1csc([O])n1	258.2
C-S	COc1nc([S](=O)=O)cs1 + methyl radical, [CH3]	306.7
C-S	COc1n[c]cs1 + C[S](=O)=O	348.6
C-H	[CH2]Oc1nc(S(C)(=O)=O)cs1 + hydrogen atom, [H]	418.5
C-H	[CH2]S(=O)(=O)c1csc(OC)n1 + hydrogen atom, [H]	437.9
C-O	methoxy radical, C[O] + CS(=O)(=O)c1cs[c]n1	443.5
C-H	COc1nc(S(C)(=O)=O)[c]s1 + hydrogen atom, [H]	506.4